## Conformers, calculated (gas phase, atoms numbered as in the SMILES, hydrogens last, ±0.4 kJ/mol)

### C[S@](=O)CCc1ccc(Cl)cc1

| conformer | shape | relative energy (kJ/mol) |
| --- | --- | --- |
| 1 | C1-S2-C4-C5 167°; S2-C4-C5-C6 62°; C4-C5-C6-C7 83° | 0.00 |
| 2 | C1-S2-C4-C5 173°; S2-C4-C5-C6 -178°; C4-C5-C6-C7 -89° | 2.50 |
| 3 | C1-S2-C4-C5 88°; S2-C4-C5-C6 -74°; C4-C5-C6-C7 106° | 3.67 |
| 4 | C1-S2-C4-C5 65°; S2-C4-C5-C6 164°; C4-C5-C6-C7 -80° | 4.82 |
| 5 | C1-S2-C4-C5 -93°; S2-C4-C5-C6 67°; C4-C5-C6-C7 73° | 7.66 |

### C[S@](=O)CCc1ccc(F)cc1

| conformer | shape | relative energy (kJ/mol) |
| --- | --- | --- |
| 1 | C1-S2-C4-C5 167°; S2-C4-C5-C6 62°; C4-C5-C6-C7 -95° | 0.00 |
| 2 | C1-S2-C4-C5 173°; S2-C4-C5-C6 -178°; C4-C5-C6-C7 -89° | 2.55 |
| 3 | C1-S2-C4-C5 88°; S2-C4-C5-C6 -74°; C4-C5-C6-C7 -73° | 3.79 |
| 4 | C1-S2-C4-C5 65°; S2-C4-C5-C6 164°; C4-C5-C6-C7 97° | 4.93 |
| 5 | C1-S2-C4-C5 -93°; S2-C4-C5-C6 67°; C4-C5-C6-C7 -104° | 7.55 |

### C[S@](=O)CCc1ccncc1

| conformer | shape | relative energy (kJ/mol) |
| --- | --- | --- |
| 1 | C1-S2-C4-C5 167°; S2-C4-C5-C6 63°; C4-C5-C6-C7 -96° | 0.00 |
| 2 | C1-S2-C4-C5 173°; S2-C4-C5-C6 -178°; C4-C5-C6-C7 -89° | 1.94 |
| 3 | C1-S2-C4-C5 89°; S2-C4-C5-C6 -75°; C4-C5-C6-C7 106° | 3.82 |
| 4 | C1-S2-C4-C5 66°; S2-C4-C5-C6 164°; C4-C5-C6-C7 -79° | 4.10 |
| 5 | C1-S2-C4-C5 -72°; S2-C4-C5-C6 -174°; C4-C5-C6-C7 81° | 8.56 |

### CC(C)CCl

| conformer | shape | relative energy (kJ/mol) |
| --- | --- | --- |
| 1 | C1-C2-C4-Cl5 -63° | 0.00 |
| 2 | C1-C2-C4-Cl5 63° | 0.60 |